Calculated bonds broken and formed (gas phase, 298.15 K, bond dissociation enthalpies in kJ/mol, ±2 kJ/mol)

COCC=CC=CCO + Cl -> COCCl + C=CC=CCO: ΔH 25.0 kJ/mol
  broken: C-C in COCC=CC=CCO 410.7, Cl-H in Cl 431.1
  formed: C-Cl in COCCl 349.0, C-H in C=CC=CCO 467.8

BrCC=C=CC1CO1 + N -> NC1CO1 + C=C=CCBr: ΔH 23.2 kJ/mol
  broken: C-C in BrCC=C=CC1CO1 356.1, N-H in N 448.6
  formed: C-N in NC1CO1 407.9, C-H in C=C=CCBr 373.6

CCC#CCCC + Cl -> CCCC#CCCl + C: ΔH 26.8 kJ/mol
  broken: C-C in CCC#CCCC 327.3, Cl-H in Cl 431.1
  formed: C-Cl in CCCC#CCCl 293.6, C-H in C 438.0